Bonds broken and formed (calculated, gas phase, 298.15 K, bond dissociation enthalpies in kcal/mol, from a machine-learned potential, ±0.6 kcal/mol)

NC(=O)c1cccc(C(=O)NCBr)c1 + ammonia, N -> hydrazine, NN + O=Cc1cccc(C(=O)NCBr)c1: ΔH 49.4 kcal/mol
  broken: N-C in NC(=O)c1cccc(C(=O)NCBr)c1 98.7, N-H in ammonia, N 107.2
  formed: N-N in hydrazine, NN 65.4, C-H in O=Cc1cccc(C(=O)NCBr)c1 91.1

NC(=O)c1cccc(C(=O)NCC2CC2)c1 + hydrogen, [H][H] -> CNC(=O)c1cccc(C(N)=O)c1 + cyclopropane, C1CC1: ΔH -5.8 kcal/mol
  broken: C-C in NC(=O)c1cccc(C(=O)NCC2CC2)c1 92.1, H-H in hydrogen, [H][H] 104.1
  formed: C-H in CNC(=O)c1cccc(C(N)=O)c1 93.3, C-H in cyclopropane, C1CC1 108.7

NC(=O)c1cccc(C(=O)NCO)c1 + water, O -> NC(=O)c1cccc(O)c1 + O=CNCO: ΔH 14.4 kcal/mol
  broken: C-C in NC(=O)c1cccc(C(=O)NCO)c1 103.2, O-H in water, O 118.6
  formed: C-O in NC(=O)c1cccc(O)c1 112.2, C-H in O=CNCO 95.2

NCCNC(=O)c1cccc(C(=O)O)c1 + chlorine, ClCl -> NCCNC(=O)c1ccc(Cl)c(C(=O)O)c1 + hydrogen chloride, Cl: ΔH -23.1 kcal/mol
  broken: C-H in NCCNC(=O)c1cccc(C(=O)O)c1 114.0, Cl-Cl in chlorine, ClCl 57.8
  formed: C-Cl in NCCNC(=O)c1ccc(Cl)c(C(=O)O)c1 91.9, H-Cl in hydrogen chloride, Cl 103.0

NCCNC(=O)c1cccc(C=O)c1 + hydrogen fluoride, F -> NF + CCNC(=O)c1cccc(C=O)c1: ΔH 52.7 kcal/mol
  broken: N-C in NCCNC(=O)c1cccc(C=O)c1 88.6, F-H in hydrogen fluoride, F 136.3
  formed: N-F in NF 69.7, C-H in CCNC(=O)c1cccc(C=O)c1 102.5

NCCNC(=O)c1cccc(CO)c1 + methane, C -> methylamine, CN + CCNC(=O)c1cccc(CO)c1: ΔH 6.4 kcal/mol
  broken: N-C in NCCNC(=O)c1cccc(CO)c1 88.3, C-H in methane, C 104.7
  formed: N-C in methylamine, CN 84.2, C-H in CCNC(=O)c1cccc(CO)c1 102.4

NCCNC(=O)c1cccc(F)c1 + water, O -> ethanolamine, NCCO + NC(=O)c1cccc(F)c1: ΔH 8.6 kcal/mol
  broken: C-N in NCCNC(=O)c1cccc(F)c1 97.3, O-H in water, O 118.6
  formed: C-O in ethanolamine, NCCO 96.7, N-H in NC(=O)c1cccc(F)c1 110.6